Calculated bond dissociation enthalpy by substituent (gas phase, 298.15 K, from a machine-learned potential, ±0.5 kcal/mol):

| substituent | molecule | product | bond dissociation enthalpy (kcal/mol) |
| --- | --- | --- | --- |
| hydroxymethyl | Nc1cc(CO)on1 | Nc1[c]c(CO)on1 + [H] | 121.3 |
| cyano | N#Cc1cc(N)no1 | N#Cc1[c]c(N)no1 + [H] | 122.2 |
| acetyl | CC(=O)c1cc(N)no1 | CC(=O)c1[c]c(N)no1 + [H] | 122.2 |
| hydroxy | Nc1cc(O)on1 | Nc1[c]c(O)on1 + [H] | 122.6 |
| methylsulfonyl | CS(=O)(=O)c1cc(N)no1 | CS(=O)(=O)c1[c]c(N)no1 + [H] | 122.8 |